Bird cut from silicon carbide, C12H30Si11, heated, 1.5 ps at each temperature, computed

| temperature (K) | bonds left from before heating | pieces | outcome |
| --- | --- | --- | --- |
| 300 | 100% | 1 | holds its shape |
| 700 | 100% | 1 | holds its shape |
| 1100 | 100% | 1 | holds its shape |
| 1600 | 100% | 1 | holds its shape |
| 2200 | 100% | 1 | holds its shape |

Relaxed (Å):
Si -3.90 -0.26 0.60
C -2.47 -1.09 -0.26
C -3.37 1.51 0.95
Si -2.22 -0.13 -1.90
Si -1.93 2.27 -0.01
C -1.26 -0.88 0.74
C -1.09 1.21 -1.31
C -0.38 2.70 1.02
Si -0.58 -2.40 1.59
Si -0.01 0.19 -0.16
Si 0.02 2.30 -2.36
Si 0.24 4.27 0.15
C 0.72 -3.30 0.60
C 1.10 -0.92 -1.19
C 1.19 1.22 -3.35
C 0.76 1.58 0.86
C 1.11 3.40 -1.26
Si 2.01 -2.19 -0.18
Si 2.23 0.10 -2.26
Si 2.18 2.32 -0.15
C 3.09 -1.25 1.02
C 3.25 1.08 -1.04
Si 4.21 -0.03 0.14
H -5.14 -0.27 -0.21
H -4.17 -0.95 1.88
H -2.68 -2.14 -0.44
H -4.23 2.17 0.80
H -3.11 1.59 2.01
H -1.64 -0.97 -2.97
H -3.53 0.36 -2.40
H -2.46 3.49 -0.66
H -1.59 -0.27 1.60
H -0.62 2.87 2.07
H 0.05 -1.93 2.85
H -1.69 -3.31 1.94
H -0.79 3.15 -3.26
H 1.21 5.03 0.97
H -0.84 5.21 -0.23
H 0.24 -3.84 -0.22
H 1.19 -4.06 1.25
H 0.40 -1.47 -1.84
H 0.62 0.59 -4.04
H 1.84 1.86 -3.95
H 1.09 1.24 1.85
H 1.69 4.07 -1.90
H 2.90 -3.00 -1.04
H 3.10 -0.76 -3.09
H 3.06 3.17 0.69
H 2.46 -0.70 1.74
H 3.71 -1.93 1.60
H 4.01 1.67 -1.57
H 4.93 0.81 1.13
H 5.22 -0.79 -0.63

Dog cut from gold, Au54

Root-mean-square spreads of the atoms along three axes (Å): as cut 6.9 × 3.2 × 1.6, relaxed 4.9 × 2.2 × 1.9

Energy released: 29.8 eV, error not measured

Rocket cut from germanium, Ge38H42, heated, 1.5 ps at each temperature

temperature (K): 300, 700, 1100, 1600, 2200
bonds left from before heating: 100%, 100%, 100%, 100%, 96%
pieces: 1, 1, 1, 1, 1
outcome: holds its shape, holds its shape, holds its shape, holds its shape, holds its shape

Stool cut from table salt, Na13Cl13

Root-mean-square spreads of the atoms along three axes (Å): as cut 4.0 × 3.5 × 2.2, relaxed 2.9 × 2.6 × 1.6

Energy released: 8.6 eV, ±2%

As cut (Å):
Cl (-5.50, -2.76, -5.49); Na (-5.49, -2.76, -2.75); Cl (-5.50, -2.75, 0.03); Na (-2.78, -2.77, -5.53); Cl (-2.76, -2.77, -2.76); Na (-2.76, -2.74, -0.00); Cl (-2.73, -2.71, 2.74); Na (-2.77, 0.00, 2.73); Cl (-2.78, 2.75, 2.73); Na (-0.02, -2.77, 2.78); Cl (-0.03, -0.01, 2.71); Na (-0.04, 2.70, 2.76); Cl (2.77, -2.74, -8.23); Na (2.76, -2.79, -5.54); Cl (2.73, -2.74, -2.77); Na (2.74, -2.80, -0.02); Cl (2.75, -2.75, 2.77); Na (2.74, -0.03, 2.77); Na (2.72, 2.74, -5.51); Cl (2.78, 2.75, -2.76); Na (2.76, 2.74, 0.02); Cl (2.71, 2.74, 2.76); Na (2.75, 5.51, -8.29); Cl (2.76, 5.49, -5.49); Na (2.78, 5.52, -2.77); Cl (2.77, 5.51, -0.00)

Relaxed (Å):
Cl -1.77 -0.32 -6.06
Na -3.04 -1.66 -4.26
Cl -4.50 -3.14 -2.87
Na 0.62 -0.84 -5.08
Cl -1.09 -1.20 -2.33
Na -2.86 -2.83 -0.98
Cl -2.43 -2.78 1.58
Na -2.19 -0.31 2.30
Cl -1.63 1.95 1.20
Na 0.03 -3.00 2.41
Cl 0.21 -0.54 3.44
Na 0.39 2.07 2.85
Cl 1.48 1.72 -5.24
Na 3.19 0.86 -3.31
Cl 2.71 -1.68 -3.81
Na 1.45 -1.94 -1.55
Cl 2.04 -2.85 0.84
Na 2.34 -0.38 1.70
Na -0.79 1.33 -1.24
Cl 1.84 0.67 -0.83
Na 3.34 2.74 -0.05
Cl 2.94 2.14 2.42
Na -1.16 2.04 -5.21
Cl -1.02 3.35 -2.96
Na 1.48 3.77 -3.57
Cl 3.80 3.37 -2.50